**Calculated geometry (gas phase, Å, at the energy minimum)**

**COC(=O)C[C@@H](c1ncccn1)[C@H](N)NN, C9H15N5O2**

Rotational constants (GHz): 0.545, 0.453, 0.278

31
C9H15N5O2
N -2.251 -0.089 0.373
H 1.644 0.631 -0.623
H 2.459 2.299 3.478
H 0.616 -1.233 -1.888
N -0.831 1.317 -0.923
N 1.415 -3.748 -1.498
C -3.127 1.884 -0.637
C -1.866 2.126 -1.157
C 0.219 -1.720 -0.993
H -1.671 2.989 -1.781
H 2.121 -3.434 -2.150
H -3.955 2.550 -0.821
O 2.460 1.830 1.455
H -1.546 -1.794 -2.035
N -1.033 -2.364 -1.377
H 1.650 3.474 2.430
H 2.210 -0.608 0.481
N 1.209 -2.695 -0.561
H -4.223 0.460 0.555
H 0.550 -3.899 -2.012
C 1.344 1.085 1.416
C 0.090 -0.668 0.127
H -1.632 -2.483 -0.569
C -1.067 0.254 -0.150
C 2.494 2.795 2.511
H 0.880 -3.134 0.291
O 0.436 1.212 2.200
C 1.397 0.092 0.291
H -0.155 -1.192 1.054
H 3.430 3.328 2.388
C -3.268 0.735 0.126

**COC(=O)C[C@]1(N)C[C@@H](OC)C1, C8H15NO3**

Rotational constants (GHz): 1.903, 0.442, 0.409

27
C8H15NO3
H 1.898 1.061 0.088
H -0.144 2.799 0.703
C -0.234 0.919 -0.396
H -0.564 -3.765 -2.292
H -2.211 0.231 -0.871
O 0.130 -1.239 -2.233
C -0.560 1.799 0.829
H 1.317 -0.615 0.274
O 1.204 1.710 2.535
C 1.045 0.436 0.355
H -1.415 -2.847 -3.545
H 1.649 0.132 3.803
H 2.718 1.551 3.862
C -1.258 -0.193 -0.549
C 0.408 0.956 1.663
C 2.146 0.903 3.206
O -1.777 -2.228 -1.596
C -1.495 -3.263 -2.544
C -0.864 -1.247 -1.549
N -0.126 1.640 -1.647
H 0.279 1.034 -2.351
H -2.330 -3.951 -2.479
H 0.495 2.430 -1.535
H -1.599 1.872 1.147
H -1.441 -0.694 0.404
H 2.825 0.415 2.500
H -0.098 0.156 2.217